## Electron affinities of radicals (calculated, isolated molecules, 298.15 K, from a machine-learned potential, ±3 kJ/mol)

| radical | anion | electron affinity (kJ/mol) |
| --- | --- | --- |
| COc1ccc(C([O])C(O)Cc2cccs2)cc1 | COc1ccc(C([O-])C(O)Cc2cccs2)cc1 | 274.8 |
| COc1ccc(C(O)C([O])Cc2cccs2)cc1 | COc1ccc(C(O)C([O-])Cc2cccs2)cc1 | 281.8 |